Calculated enthalpies of isomers of C9H14O2 (isolated molecules, 298.15 K, machine-learned potential, ±0.9 kJ/mol)

{"isomer": "CC(C)[C@@H](C=O)/C=C\\[C@H]1CO1", "enthalpy_above_the_lowest_of_these_kj_per_mol": 9}
{"isomer": "CC(C)[C@@H](C=O)/C=C\\[C@@H]1CO1", "enthalpy_above_the_lowest_of_these_kj_per_mol": 7}
{"isomer": "CC(C)[C@@H](C=O)/C=C/[C@H]1CO1", "enthalpy_above_the_lowest_of_these_kj_per_mol": 2}
{"isomer": "CC(C)[C@@H](C=O)/C=C/[C@@H]1CO1", "enthalpy_above_the_lowest_of_these_kj_per_mol": 0}